One bond to hydrogen stretched or pressed, calculated positions (Å) and forces (eV/Å, ±0.009). Atoms in the order of the SMILES, hydrogens last

molecule	bond	relaxed length (Å)	length (Å)	force on H, away from its neighbour (eV/Å)	energy above the relaxed shape (eV)
C=C[C@H](N/C=C\Br)C(=O)OC	C11–H19	1.086	0.956	6.443	0.368
CC(=O)[C@H]1C(=O)NC(=O)[C@H]1[SiH3]	Si11–H20	1.471	1.617	-1.964	0.159

C=C[C@H](N/C=C\Br)C(=O)OC

21
positions, forces
C -0.290 1.566 1.911 0.012 0.031 0.010
C -0.434 0.290 1.564 0.004 -0.025 -0.033
C 0.157 -0.311 0.308 0.027 -0.018 0.032
N 1.036 0.579 -0.399 0.011 0.017 -0.009
C 2.328 0.740 0.030 -0.028 -0.004 0.025
C 3.340 1.259 -0.672 0.023 0.004 -0.023
Br 3.105 1.807 -2.458 0.000 0.000 0.001
C -0.955 -0.726 -0.641 -0.044 -0.022 -0.036
O -1.063 -0.340 -1.776 -0.002 -0.014 0.024
O -1.792 -1.582 -0.053 0.075 0.056 0.107
C -2.884 -2.009 -0.881 -2.225 2.897 4.961
H 0.271 2.254 1.294 -0.005 -0.005 0.002
H -0.736 1.940 2.820 -0.002 0.006 0.004
H -0.998 -0.394 2.183 -0.008 -0.008 0.007
H 0.668 -1.242 0.591 -0.016 0.015 -0.009
H 0.856 0.666 -1.388 -0.001 -0.003 0.004
H 2.517 0.453 1.058 0.001 -0.001 -0.005
H 4.328 1.402 -0.274 -0.004 0.000 0.001
H -2.553 -2.457 -1.658 2.270 -3.019 -5.220
H -3.468 -2.683 -0.266 -0.036 0.056 0.062
H -3.478 -1.152 -1.186 -0.052 0.038 0.093

CC(=O)[C@H]1C(=O)NC(=O)[C@H]1[SiH3]

20
positions, forces
C 1.543 -1.970 1.223 -0.006 0.006 0.021
C 0.421 -1.263 0.529 0.010 -0.029 -0.013
O -0.506 -1.839 0.005 0.005 0.014 -0.005
C 0.491 0.262 0.488 -0.003 -0.003 0.018
C 1.518 0.645 -0.585 0.007 -0.014 0.011
O 2.681 0.330 -0.624 0.005 0.002 0.000
N 0.859 1.406 -1.518 -0.024 0.014 -0.003
C -0.470 1.684 -1.214 0.016 -0.012 -0.036
O -1.189 2.370 -1.892 -0.008 0.001 0.007
C -0.802 0.976 0.079 -0.014 -0.002 0.046
Si -2.449 0.032 -0.128 -0.297 -1.040 1.485
H 2.497 -1.591 0.857 -0.005 -0.004 -0.005
H 1.490 -1.747 2.291 0.001 -0.004 -0.014
H 1.459 -3.041 1.069 0.001 0.013 -0.003
H 0.886 0.613 1.443 -0.008 0.001 -0.007
H 1.315 1.773 -2.339 -0.001 0.000 -0.001
H -1.041 1.762 0.800 -0.003 -0.017 0.000
H -2.535 -0.700 -1.396 -0.002 -0.027 0.032
H -3.462 1.107 -0.137 0.003 -0.040 0.033
H -2.729 -0.894 1.168 0.323 1.140 -1.567